Conformers, computed (gas phase, atoms numbered as in the SMILES, hydrogens last, ±0.1 kcal/mol)

NC(=O)c1cc2c(c(C(=O)Oc3ccccc3)c1)C[C@H](C=O)CN2:

| conformer | shape | energy above the lowest (kcal/mol) |
| --- | --- | --- |
| 1 | H25-N1-C2-O3 -9°; N1-C2-C4-C5 -165°; C7-C8-C9-O10 -21°; C8-C9-O11-C12 179°; C9-O11-C12-C13 -67° | 0.00 |
| 2 | H25-N1-C2-O3 -162°; N1-C2-C4-C5 -164°; C7-C8-C9-O10 19°; C8-C9-O11-C12 -178°; C9-O11-C12-C13 -65° | 0.13 |
| 3 | H25-N1-C2-O3 -157°; N1-C2-C4-C5 23°; C7-C8-C9-O10 22°; C8-C9-O11-C12 -177°; C9-O11-C12-C13 75° | 0.87 |
| 4 | H25-N1-C2-O3 -10°; N1-C2-C4-C5 20°; C7-C8-C9-O10 -23°; C8-C9-O11-C12 177°; C9-O11-C12-C13 117° | 0.94 |
| 5 | H25-N1-C2-O3 7°; N1-C2-C4-C5 166°; C7-C8-C9-O10 153°; C8-C9-O11-C12 180°; C9-O11-C12-C13 -60° | 1.28 |

NC(=O)c1cc2c(cc1NCC1CCCCCC1)CC2:

| conformer | shape | energy above the lowest (kcal/mol) |
| --- | --- | --- |
| 1 | H21-N1-C2-O3 157°; N1-C2-C4-C5 -20°; C8-C9-N10-C11 -10°; C9-N10-C11-C12 -178°; N10-C11-C12-C13 56°; hydrogen bond N10-H···O3 1.85 Å | 0.00 |
| 2 | H21-N1-C2-O3 -157°; N1-C2-C4-C5 19°; C8-C9-N10-C11 6°; C9-N10-C11-C12 179°; N10-C11-C12-C13 65°; hydrogen bond N10-H···O3 1.85 Å | 0.03 |
| 3 | H21-N1-C2-O3 156°; N1-C2-C4-C5 -18°; C8-C9-N10-C11 -7°; C9-N10-C11-C12 -179°; N10-C11-C12-C13 -60°; hydrogen bond N10-H···O3 1.83 Å | 0.20 |
| 4 | H21-N1-C2-O3 9°; N1-C2-C4-C5 -21°; C8-C9-N10-C11 -7°; C9-N10-C11-C12 179°; N10-C11-C12-C13 -67°; hydrogen bond N10-H···O3 1.87 Å | 0.38 |
| 5 | H21-N1-C2-O3 10°; N1-C2-C4-C5 -16°; C8-C9-N10-C11 -5°; C9-N10-C11-C12 -96°; N10-C11-C12-C13 70°; hydrogen bond N10-H···O3 1.81 Å | 0.86 |

NC(=O)c1cc2ccncc2nc1C[C@H]1CC[C@H]2CNCC[C@@H]2C1:

| conformer | shape | energy above the lowest (kcal/mol) |
| --- | --- | --- |
| 1 | H25-N1-C2-O3 164°; N1-C2-C4-C5 -45°; N12-C13-C14-C15 -90°; C13-C14-C15-C16 74° | 0.00 |
| 2 | H25-N1-C2-O3 6°; N1-C2-C4-C5 -49°; N12-C13-C14-C15 -9°; C13-C14-C15-C16 170° | 1.27 |
| 3 | H25-N1-C2-O3 5°; N1-C2-C4-C5 139°; N12-C13-C14-C15 27°; C13-C14-C15-C16 66° | 1.73 |
| 4 | H25-N1-C2-O3 163°; N1-C2-C4-C5 132°; N12-C13-C14-C15 108°; C13-C14-C15-C16 -179° | 2.36 |
| 5 | H25-N1-C2-O3 165°; N1-C2-C4-C5 -48°; N12-C13-C14-C15 18°; C13-C14-C15-C16 67° | 2.52 |